## Isomers (calculated, isolated molecules, 298.15 K)

### C6H10O2S (±0.8 kJ/mol)

isomer: enthalpy above the lowest of these (kJ/mol)
CS/C=C\COC(C)=O: 1.2
CS/C=C/COC(C)=O: 0.0

### C7H8BrF3O (±2 kJ/mol)

CC#C[C@H](Br)CCOC(F)(F)F: 187.5
C=C[C@H](Br)OC/C=C/C(F)(F)F: 185.3
FC(F)(F)O[C@H]1C=CCC[C@@H]1Br: 59.1
FC(F)(F)O[C@H]1CCC=C[C@@H]1Br: 55.3
O=C1CC[C@H](Br)C[C@H]1C(F)(F)F: 5.2
O=C1CC[C@H](C(F)(F)F)C[C@H]1Br: 0.0

### C9H12O2 (±0.9 kJ/mol)

C=C[C@H](O)OC/C=C/C#CC: 1.9
C=C[C@H](O)OC/C=C\C#CC: 0.0

### C10H12F3N3S (±1.1 kJ/mol)

FC(F)(F)[C@H]1NCNC[C@H]1Sc1ccccn1: 4.5
FC(F)(F)[C@H]1NCNC[C@@H]1Sc1ccccn1: 0.0

### C17H27Cl2NO3S (±1.4 kJ/mol)

CO[C@H](OC(=O)[C@]1(N)[C@H](CCl)C[C@@H]1Cl)S[C@@H]1CCC[C@H]2CCC[C@H]21: 16.6
CO[C@H](OC(=O)[C@]1(N)[C@@H](CCl)C[C@H]1Cl)S[C@H]1CCC[C@@H]2CCC[C@H]21: 12.0
CO[C@H](OC(=O)[C@]1(N)[C@@H](CCl)C[C@H]1Cl)S[C@@H]1CCC[C@H]2CCC[C@@H]21: 1.3
CO[C@H](OC(=O)[C@]1(N)[C@H](CCl)C[C@@H]1Cl)S[C@H]1CCC[C@H]2CCC[C@@H]21: 0.0

### C11H10S (±2 kJ/mol)

C#CC/C=C/C(=C)c1cccs1: 320.7
C#C[C@H]1CCC=C1c1cccs1: 254.3
C#CCc1cccc(/C=C\S)c1: 254.1
C#Cc1cc(SC)ccc1C=C: 250.7
C#C[C@H]1CSc2ccccc2C1: 186.8
c1ccc(Cc2ccsc2)cc1: 51.1
Cc1cccc(-c2cccs2)c1: 32.0
c1cc2cc3c(cc2s1)CCC3: 0.0

### C6H10OS (±1.5 kJ/mol)

O=C[C@H](S)CC1CC1: 19.9
C=CC[C@H](C=O)SC: 0.0

### C11H12ClF3O2 (±1.1 kJ/mol)

CC(=O)C[C@]1(C#CCl)[C@@H](F)C[C@H](O)[C@@H]1C(F)F: 17.9
CC(=O)C[C@]1(C#CCl)[C@@H](C(F)F)[C@@H](O)C[C@H]1F: 10.0
CC(=O)C[C@]1(C#CCl)[C@@H](C(F)F)[C@H](O)C[C@H]1F: 6.0
CC(=O)C[C@]1(C#CCl)[C@H](F)C[C@H](O)[C@H]1C(F)F: 0.0